Conformers (calculated, isolated molecules, atoms numbered as in the SMILES, hydrogens last, ±0.4 kJ/mol)

COCOC(=O)CCO

conformer: shape | energy above the lowest (kJ/mol)
- 1: C1-O2-C3-O4 -69°; O2-C3-O4-C5 -84°; C3-O4-C5-O6 -5°; O4-C5-C7-C8 172°; C5-C7-C8-O9 64°; hydrogen bond O9-H···O6 2.16 Å | 0.0
- 2: C1-O2-C3-O4 -70°; O2-C3-O4-C5 -175°; C3-O4-C5-O6 1°; O4-C5-C7-C8 -170°; C5-C7-C8-O9 -64°; hydrogen bond O9-H···O6 2.14 Å | 1.7
- 3: C1-O2-C3-O4 170°; O2-C3-O4-C5 -82°; C3-O4-C5-O6 -4°; O4-C5-C7-C8 -174°; C5-C7-C8-O9 -63°; hydrogen bond O9-H···O6 2.17 Å | 9.3
- 4: C1-O2-C3-O4 -73°; O2-C3-O4-C5 -180°; C3-O4-C5-O6 0°; O4-C5-C7-C8 -47°; C5-C7-C8-O9 74° | 9.9
- 5: C1-O2-C3-O4 71°; O2-C3-O4-C5 179°; C3-O4-C5-O6 0°; O4-C5-C7-C8 178°; C5-C7-C8-O9 180° | 13.3

COCOC(=O)CCc1ccccc1

- 1: C1-O2-C3-O4 70°; O2-C3-O4-C5 -164°; C3-O4-C5-O6 -5°; O4-C5-C7-C8 -111°; C5-C7-C8-C9 59° | 0.0
- 2: C1-O2-C3-O4 77°; O2-C3-O4-C5 -99°; C3-O4-C5-O6 -3°; O4-C5-C7-C8 -43°; C5-C7-C8-C9 -55° | 0.3
- 3: C1-O2-C3-O4 74°; O2-C3-O4-C5 -102°; C3-O4-C5-O6 1°; O4-C5-C7-C8 140°; C5-C7-C8-C9 -67° | 2.8
- 4: C1-O2-C3-O4 -70°; O2-C3-O4-C5 -179°; C3-O4-C5-O6 0°; O4-C5-C7-C8 141°; C5-C7-C8-C9 -67° | 3.5

COCOC(=O)CF

- 1: C1-O2-C3-O4 76°; O2-C3-O4-C5 -100°; C3-O4-C5-O6 0°; O4-C5-C7-F8 -180° | 0.0
- 2: C1-O2-C3-O4 76°; O2-C3-O4-C5 -101°; C3-O4-C5-O6 0°; O4-C5-C7-F8 5° | 2.6
- 3: C1-O2-C3-O4 -70°; O2-C3-O4-C5 -175°; C3-O4-C5-O6 0°; O4-C5-C7-F8 7° | 3.0
- 4: C1-O2-C3-O4 73°; O2-C3-O4-C5 -180°; C3-O4-C5-O6 1°; O4-C5-C7-F8 -178° | 3.3
- 5: C1-O2-C3-O4 -162°; O2-C3-O4-C5 80°; C3-O4-C5-O6 6°; O4-C5-C7-F8 -178° | 9.9

COCOC(=O)CNC(C)=O

- 1: C1-O2-C3-O4 -69°; O2-C3-O4-C5 -85°; C3-O4-C5-O6 -5°; O4-C5-C7-N8 179°; C5-C7-N8-C9 180° | 0.0
- 2: C1-O2-C3-O4 71°; O2-C3-O4-C5 178°; C3-O4-C5-O6 0°; O4-C5-C7-N8 179°; C5-C7-N8-C9 179° | 2.3
- 3: C1-O2-C3-O4 71°; O2-C3-O4-C5 179°; C3-O4-C5-O6 -1°; O4-C5-C7-N8 -173°; C5-C7-N8-C9 84° | 5.3
- 4: C1-O2-C3-O4 72°; O2-C3-O4-C5 -173°; C3-O4-C5-O6 -1°; O4-C5-C7-N8 -167°; C5-C7-N8-C9 79° | 5.3

COCOC(=O)COC(C)=O

- 1: C1-O2-C3-O4 -65°; O2-C3-O4-C5 -80°; C3-O4-C5-O6 -7°; O4-C5-C7-O8 1°; C5-C7-O8-C9 -75° | 0.0
- 2: C1-O2-C3-O4 71°; O2-C3-O4-C5 179°; C3-O4-C5-O6 1°; O4-C5-C7-O8 176°; C5-C7-O8-C9 -73° | 1.6
- 3: C1-O2-C3-O4 -72°; O2-C3-O4-C5 178°; C3-O4-C5-O6 -3°; O4-C5-C7-O8 -16°; C5-C7-O8-C9 -68° | 3.8
- 4: C1-O2-C3-O4 71°; O2-C3-O4-C5 179°; C3-O4-C5-O6 0°; O4-C5-C7-O8 180°; C5-C7-O8-C9 179° | 9.8

COCOC(=O)CS(C)(=O)=O

- 1: C1-O2-C3-O4 -67°; O2-C3-O4-C5 -76°; C3-O4-C5-O6 -9°; O4-C5-C7-S8 -96°; C5-C7-S8-C9 -66° | 0.0
- 2: C1-O2-C3-O4 72°; O2-C3-O4-C5 -147°; C3-O4-C5-O6 -9°; O4-C5-C7-S8 -101°; C5-C7-S8-C9 -71° | 3.1
- 3: C1-O2-C3-O4 76°; O2-C3-O4-C5 -103°; C3-O4-C5-O6 -6°; O4-C5-C7-S8 -71°; C5-C7-S8-C9 78° | 3.3
- 4: C1-O2-C3-O4 -78°; O2-C3-O4-C5 101°; C3-O4-C5-O6 -4°; O4-C5-C7-S8 -108°; C5-C7-S8-C9 -71° | 5.5